Bond lengths and angles of CC[C@]1(Br)NCN[C@](Cl)(CN)[C@H]1NN, calculated (isolated molecules, atoms numbered as in the SMILES, hydrogens last)

{"bond": "C1-C2", "length_angstrom": 1.525}
{"bond": "C2-C3", "length_angstrom": 1.524}
{"bond": "C3-Br4", "length_angstrom": 2.089}
{"bond": "C3-N5", "length_angstrom": 1.401}
{"bond": "N5-C6", "length_angstrom": 1.450}
{"bond": "C6-N7", "length_angstrom": 1.435}
{"bond": "N7-C8", "length_angstrom": 1.392}
{"bond": "C8-Cl9", "length_angstrom": 1.909}
{"bond": "C8-C10", "length_angstrom": 1.529}
{"bond": "C10-N11", "length_angstrom": 1.461}
{"bond": "C8-C12", "length_angstrom": 1.553}
{"bond": "C12-N13", "length_angstrom": 1.442}
{"bond": "N13-N14", "length_angstrom": 1.428}
{"bond": "C12-C3", "length_angstrom": 1.542}

{"angle": "C1-C2-C3", "value_degrees": 113.7}
{"angle": "C2-C3-Br4", "value_degrees": 102.7}
{"angle": "C2-C3-N5", "value_degrees": 111.3}
{"angle": "C2-C3-C12", "value_degrees": 112.9}
{"angle": "Br4-C3-N5", "value_degrees": 108.8}
{"angle": "Br4-C3-C12", "value_degrees": 108.8}
{"angle": "N5-C3-C12", "value_degrees": 111.8}
{"angle": "C3-N5-C6", "value_degrees": 114.9}
{"angle": "N5-C6-N7", "value_degrees": 107.0}
{"angle": "C6-N7-C8", "value_degrees": 117.7}
{"angle": "N7-C8-Cl9", "value_degrees": 112.6}
{"angle": "N7-C8-C10", "value_degrees": 107.9}
{"angle": "N7-C8-C12", "value_degrees": 110.8}
{"angle": "Cl9-C8-C10", "value_degrees": 103.6}